# Bonds broken and formed, calculated (gas phase, 298.15 K, bond dissociation enthalpies in kcal/mol, ±0.5 kcal/mol)

Fc1cscc1C1CC1 + hydrogen sulfide, S → Sc1cscc1C1CC1 + hydrogen fluoride, F; broken C-F in Fc1cscc1C1CC1 124.9, S-H in hydrogen sulfide, S 90.9; formed C-S in Sc1cscc1C1CC1 90.3, F-H in hydrogen fluoride, F 136.3; ΔH 215.8 - 226.6 = -10.8 kcal/mol